Reaction energies (calculated, gas phase, 298.15 K, ±0.03 eV):

reaction,ΔH (eV)
NC(F)C(=O)NCO + C (methane) -> CC(N)F + O=CNCO,0.154
NC(F)C(=O)NCO + C (methane) -> CC(=O)NCO + NCF,0.091
NC(F)C(=O)NCO -> NC(F)C(=O)NC=O + [H][H] (hydrogen),0.500
NC(F)C(=O)NCO + ClCl (chlorine) -> NC(F)(Cl)C(=O)NCO + Cl (hydrogen chloride),-1.346
NC(F)C(=O)NCO + O (water) -> NC(F)C(=O)O + NCO,0.338
NC(F)C(=O)NCO + ClCl (chlorine) -> NC(F)C(=O)NC(O)Cl + Cl (hydrogen chloride),-1.323
NC(F)C(=O)NCS + C (methane) -> CC(N)F + O=CNCS,0.158
NC(F)C(=O)NCS + O (water) -> NC(F)C(=O)O + NCS,0.319
NC(F)C(=O)NCS + ClCl (chlorine) -> NC(F)(Cl)C(=O)NCS + Cl (hydrogen chloride),-1.351
NC(F)C(=O)NCS + C (methane) -> CC(=O)NCS + NCF,0.098
NC(F)C(=O)NCS + ClCl (chlorine) -> NC(F)C(=O)NC(S)Cl + Cl (hydrogen chloride),-1.100
NC(N)C(=O)NCC=O + ClCl (chlorine) -> NC(N)(Cl)C(=O)NCC=O + Cl (hydrogen chloride),-1.450
NC(N)C(=O)NCC=O + O (water) -> NC(N)C(=O)O + NCC=O,0.368
NC(N)C(=O)NCC=O + O (water) -> NC(N)C(=O)NCC(O)O,-0.423
NC(N)C(=O)NCC=O + NO (hydroxylamine) -> NC(N)C(=O)NCC=NO + O (water),-0.524
NC(N)C(=O)NCC=O + OO (hydrogen peroxide) -> NC(N)C(=O)NCC(=O)O + O (water),-3.799
NC(N)C(=O)NCC=O + C (methane) -> CC(=O)NCC=O + NCN,0.315
NC(N)C(=O)NCC=O + C (methane) -> CC(N)N + O=CCNC=O,0.435
NC(N)C(=O)NCC=O + [H][H] (hydrogen) -> NC(N)C(=O)NCCO,-0.768
NC(N)C(=O)NCCF + C (methane) -> CCNC(=O)C(N)N + CF (fluoromethane),0.264
NC(N)C(=O)NCCF + ClCl (chlorine) -> NC(N)(Cl)C(=O)NCCF + Cl (hydrogen chloride),-1.448
NC(N)C(=O)NCCF + C (methane) -> CCF + CNC(=O)C(N)N,0.187
NC(N)C(=O)NCCF + ClCl (chlorine) -> NC(N)C(=O)NCC(F)Cl + Cl (hydrogen chloride),-1.289
NC(N)C(=O)NCCF + O (water) -> NC(N)C(=O)O + NCCF,0.393